Bond dissociation enthalpy by substituent (calculated, isolated molecules, 298.15 K, from a machine-learned potential, ±0.03 eV)

substituent	molecule	product	bond dissociation enthalpy (eV)
tert-butyl	CC(C)(C)c1ccc(OS(=O)(=O)O)cc1	CC(C)(C)c1[c]cc(OS(=O)(=O)O)cc1 + [H]	4.851
aminomethyl	NCc1ccc(OS(=O)(=O)O)cc1	NCc1[c]cc(OS(=O)(=O)O)cc1 + [H]	4.902
H	O=S(=O)(O)Oc1ccccc1	O=S(=O)(O)Oc1c[c]ccc1 + [H]	4.913
hydroxymethyl	O=S(=O)(O)Oc1ccc(CO)cc1	O=S(=O)(O)Oc1c[c]c(CO)cc1 + [H]	4.917
acetoxy	CC(=O)Oc1ccc(OS(=O)(=O)O)cc1	CC(=O)Oc1[c]cc(OS(=O)(=O)O)cc1 + [H]	4.951
ethynyl	C#Cc1ccc(OS(=O)(=O)O)cc1	C#Cc1[c]cc(OS(=O)(=O)O)cc1 + [H]	4.968
carboxy	O=C(O)c1ccc(OS(=O)(=O)O)cc1	O=C(O)c1[c]cc(OS(=O)(=O)O)cc1 + [H]	4.968
trifluoromethyl	O=S(=O)(O)Oc1ccc(C(F)(F)F)cc1	O=S(=O)(O)Oc1c[c]c(C(F)(F)F)cc1 + [H]	4.975